## Bond strengths of C1CCC23OCNC2CCCC3C1 (computed, gas phase, 298.15 K, machine-learned potential, ±2 kJ/mol)

| bond | radicals formed | bond dissociation enthalpy (kJ/mol) |
| --- | --- | --- |
| C-H | [CH]1CCC23OCNC2CCCC3C1 + [H] | 413 |
| C-H | [CH]1CCC2CCCC3NCOC23C1 + [H] | 421 |
| C-H | [CH]1CCCC2CCCC3NCOC123 + [H] | 425 |
| C-H | [CH]1NC2CCCC3CCCCC32O1 + [H] | 387 |
| N-H | C1CCC23OC[N]C2CCCC3C1 + [H] | 384 |
| C-H | C1CCC23OCN[C]2CCCC3C1 + [H] | 403 |
| C-H | [CH]1CCC2CCCCC23OCNC13 + [H] | 412 |
| C-H | [CH]1CC2CCCCC23OCNC3C1 + [H] | 412 |
| C-H | [CH]1CCC2NCOC23CCCCC13 + [H] | 408 |
| C-H | C1CCC23OCNC2CCC[C]3C1 + [H] | 409 |
| C-H | [CH]1CCCC23OCNC2CCCC13 + [H] | 416 |